# Computed bond dissociation enthalpies of O=[N+]([O-])C1NC1CO (gas phase, 298.15 K, machine-learned potential, ±1.9 kJ/mol)

| bond | radicals formed | bond dissociation enthalpy (kJ/mol) |
| --- | --- | --- |
| C-C | O=[N+]([O-])C1[CH]N1 + [CH2]O | 399 |
| C-O | [CH2]C1NC1[N+](=O)[O-] + [OH] (hydroxyl radical) | 390 |
| C-H | O=[N+]([O-])[C]1NC1CO + [H] (hydrogen atom) | 456 |
| N-H | O=[N+]([O-])C1[N]C1CO + [H] (hydrogen atom) | 423 |
| C-H | O=[N+]([O-])C1N[C]1CO + [H] (hydrogen atom) | 440 |
| C-H | O=[N+]([O-])C1NC1[CH]O + [H] (hydrogen atom) | 383 |
| O-H | [O]CC1NC1[N+](=O)[O-] + [H] (hydrogen atom) | 452 |
| C-N | O=[N+][O-] + OCC1[CH]N1 | 287 |